# Reaction thermochemistry, computed (isolated molecules, 298.15 K, from a machine-learned potential, ±0.03 eV)

| reaction | type | reaction enthalpy (eV) | ΔG (eV) |
| --- | --- | --- | --- |
| CN(C)c1coc(C#N)n1 + O → CN(C)c1coc(C(N)=O)n1 | addition of water to the C≡N bond | -1.038 | -0.557 |
| CN(C)c1coc(C#N)n1 + ClCl → CN(CCl)c1coc(C#N)n1 + Cl | chlorination of a saturated carbon | -1.403 | -1.373 |
| CN(C)c1coc(C#N)n1 + C → C#N + Cc1nc(N(C)C)co1 | exchange of groups with methane | -0.043 | -0.075 |
| CN(C)c1coc(C#N)n1 + ClCl → CN(C)c1nc(C#N)oc1Cl + Cl | chlorination of the aromatic ring | -0.973 | -0.960 |
| CN(C)c1coc(C(=O)O)n1 + CN → CNC(=O)c1nc(N(C)C)co1 + O | condensation of the acid with methylamine | -0.464 | -0.449 |
| CN(C)c1coc(C(=O)O)n1 → CN(C)c1cocn1 + O=C=O | loss of carbon dioxide | -0.354 | -0.815 |
| CN(C)c1coc(C(=O)O)n1 + O[N+](=O)[O-] → CN(C)c1nc(C(=O)O)oc1[N+](=O)[O-] + O | nitration of the aromatic ring with nitric acid | -0.885 | -0.838 |
| CN(C)c1coc(C(=O)O)n1 + ClCl → CN(C)c1nc(C(=O)O)oc1Cl + Cl | chlorination of the aromatic ring | -0.978 | -0.964 |
| CN(C)c1coc(C(N)=O)n1 + O → CN(C)c1coc(C(=O)O)n1 + N | hydrolysis of the C(=O)-N bond | 0.205 | 0.227 |
| CN(C)c1coc(C(N)=O)n1 + O[N+](=O)[O-] → CN(C)c1nc(C(N)=O)oc1[N+](=O)[O-] + O | nitration of the aromatic ring with nitric acid | -0.938 | -0.879 |
| CN(C)c1coc(C(N)=O)n1 + C → Cc1nc(N(C)C)co1 + NC=O | exchange of groups with methane | 0.206 | 0.095 |
| CN(C)c1coc(C(N)=O)n1 + ClCl → CN(CCl)c1coc(C(N)=O)n1 + Cl | chlorination of a saturated carbon | -1.425 | -1.391 |
| CN(C)c1coc(C2CC2)n1 + O[N+](=O)[O-] → CN(C)c1nc(C2CC2)oc1[N+](=O)[O-] + O | nitration of the aromatic ring with nitric acid | -1.100 | -1.043 |
| CN(C)c1coc(C2CC2)n1 + ClCl → CN(C)c1nc(C2CC2)oc1Cl + Cl | chlorination of the aromatic ring | -1.018 | -0.998 |
| CN(C)c1coc(C2CC2)n1 + [H][H] → CC(C)c1nc(N(C)C)co1 | opening of the three-membered ring with hydrogen | -1.588 | -1.244 |
| CN(C)c1coc(C2CC2)n1 + [H][H] → CCCc1nc(N(C)C)co1 | opening of the three-membered ring with hydrogen | -1.529 | -1.192 |
| CN(C)c1coc(C=O)n1 + ClCl → CN(CCl)c1coc(C=O)n1 + Cl | chlorination of a saturated carbon | -1.419 | -1.390 |
| CN(C)c1coc(C=O)n1 + C → C=O + Cc1nc(N(C)C)co1 | exchange of groups with methane | 0.260 | 0.190 |
| CN(C)c1coc(C=O)n1 + C#N → CN(C)c1coc(C(O)C#N)n1 | addition of hydrogen cyanide to the carbonyl group | -0.499 | -0.026 |
| CN(C)c1coc(C=O)n1 + NO → CN(C)c1coc(C=NO)n1 + O | oxime formation | -0.653 | -0.564 |
| CN(C)c1coc(CO)n1 + C → CO + Cc1nc(N(C)C)co1 | exchange of groups with methane | 0.161 | 0.070 |
| CN(C)c1coc(CO)n1 + ClCl → CN(C)c1nc(CO)oc1Cl + Cl | chlorination of the aromatic ring | -1.001 | -0.985 |
| CN(C)c1coc(CO)n1 + O[N+](=O)[O-] → CN(C)c1nc(CO)oc1[N+](=O)[O-] + O | nitration of the aromatic ring with nitric acid | -1.019 | -0.984 |
| CN(C)c1coc(CO)n1 + ClCl → CN(C)c1coc(C(O)Cl)n1 + Cl | chlorination of a saturated carbon | -1.352 | -1.310 |
| CN(C)c1coc(N)n1 + ClCl → CN(CCl)c1coc(N)n1 + Cl | chlorination of a saturated carbon | -1.460 | -1.439 |
| CN(C)c1coc(N)n1 + O[N+](=O)[O-] → CN(C)c1nc(N)oc1[N+](=O)[O-] + O | nitration of the aromatic ring with nitric acid | -1.167 | -1.126 |
| CN(C)c1coc(N)n1 + ClCl → CN(C)c1nc(N)oc1Cl + Cl | chlorination of the aromatic ring | -1.006 | -0.992 |
| CN(C)c1coc(O)n1 + O[N+](=O)[O-] → CN(C)c1nc(O)oc1[N+](=O)[O-] + O | nitration of the aromatic ring with nitric acid | -1.075 | -1.036 |
| CN(C)c1coc(O)n1 + ClCl → CN(C)c1nc(O)oc1Cl + Cl | chlorination of the aromatic ring | -0.994 | -0.979 |
| CN(C)c1coc(O)n1 + ClCl → CN(CCl)c1coc(O)n1 + Cl | chlorination of a saturated carbon | -1.442 | -1.421 |